# Geometry, calculated (gas phase, Å, at the energy minimum)

## CP(C)c1cc([Si](C)(C)C)[nH]n1, C8H17N2PSi

Rotational constants (GHz): 1.635, 0.310, 0.306

29
CP(C)c1cc([Si](C)(C)C)[nH]n1
H 1.4965 -1.2820 -3.0785
C -0.2056 -0.6730 1.5150
H 2.3087 2.4704 -1.2020
H -0.7763 -3.5248 2.4700
C 1.4611 2.5430 -1.8842
C 0.7762 -0.2987 0.5734
H -1.2141 -3.1659 4.1416
C 1.9413 -0.3070 -2.8793
C 0.0937 0.1818 -0.5347
C -1.1328 -2.7441 3.1398
H -1.2731 0.0571 -3.4561
P 0.0793 -1.3639 3.1749
H 1.8201 2.9695 -2.8223
H -2.0133 0.3076 -0.7551
H 0.7431 3.2387 -1.4492
H -0.3847 0.8033 4.1674
H -1.5500 1.7032 -2.8688
Si 0.6877 0.8705 -2.1644
C -0.8012 1.0252 -3.2826
C -0.8955 -0.1584 4.1631
H 2.7691 -0.4552 -2.1845
H -2.1116 -2.4031 2.8054
H -0.9630 -0.5128 5.1914
N -1.4313 -0.4436 1.0289
H 2.3543 0.0772 -3.8129
H -0.5064 1.4262 -4.2532
H 1.8433 -0.3754 0.6947
H -1.8967 -0.0310 3.7531
N -1.2188 0.0651 -0.1909

## CS/C=C/c1cccc(NC(C)=O)c1, C11H13NOS

Rotational constants (GHz): 0.819, 0.310, 0.227

27
CS/C=C/c1cccc(NC(C)=O)c1
H 2.1293 2.9985 -1.0524
H 2.2000 3.5089 1.3584
C 0.3489 -0.0207 -2.8858
H 1.5258 1.6151 -2.7217
H -2.5071 -3.6901 1.6374
N 1.0176 0.9416 -2.1770
H 1.3936 0.6320 -4.6844
H -0.0507 -0.5857 -0.2490
S -1.5804 -2.3918 3.4410
H -0.3734 0.6701 -4.7599
H -3.3681 -3.9029 3.1696
H -0.0469 0.0163 3.5193
O -0.3235 -0.8973 -2.3785
C 0.4257 0.3050 0.1209
C 1.0194 1.1709 -0.7889
C -0.1897 -0.2652 2.4816
H 0.4656 -0.8779 -4.8234
H -3.6522 -2.4445 2.2029
C 0.4529 0.6000 1.4901
H 1.1228 1.9871 2.9846
C 0.4848 0.1143 -4.3841
C 1.7032 2.6130 1.0143
C -2.9073 -3.1746 2.5073
H -1.1234 -1.6596 1.1849
C 1.6642 2.3289 -0.3399
C -0.9298 -1.3486 2.2048
C 1.0989 1.7572 1.9280

## c1ccc(NC[C@@H]2CCCN2)c(CSC2CCCCCC2)c1, C19H30N2S

Rotational constants (GHz): 0.293, 0.233, 0.175

52
c1ccc(NC[C@@H]2CCCN2)c(CSC2CCCCCC2)c1
H 0.1176 -3.0703 -0.3558
C 1.0022 2.1899 -1.8997
C -2.6016 2.7883 0.6647
C 2.0040 -0.1331 -1.6964
H 1.9027 -1.6234 -3.2118
H -0.5247 -4.9835 0.8903
C -0.6623 -3.4198 2.4418
H -1.7333 -3.6138 2.4247
H -3.2853 3.4337 0.1329
C -3.0611 1.6685 1.3442
H 1.8869 2.2910 -2.5325
C -0.6175 0.7622 -3.3475
C 0.5690 -0.0603 -3.8523
H -1.3261 0.9224 -4.1618
H 1.7408 -3.6143 0.1072
H 0.4373 -1.4859 -2.2656
C 1.1226 2.6094 1.3355
H -1.1835 -0.9888 3.7585
H 1.2550 3.5888 0.8797
H 2.3701 -0.8504 -0.9570
C 1.2210 0.9788 -0.9910
H 1.5362 2.6546 2.3454
H -1.1137 2.4678 -2.1566
H 0.9570 3.1009 -1.3026
H 1.1961 -1.2784 0.8492
H 0.5328 -1.3517 3.8605
H 0.2604 0.5956 -0.6336
C 0.1184 -4.2931 1.4322
H -1.1208 -1.6280 1.3264
H 0.2196 -0.7411 -4.6304
H 1.0361 0.4124 2.4360
H -1.1512 0.1670 -2.6014
C -0.3490 -1.9781 2.0294
C 1.2213 -0.9012 -2.7568
C -0.2664 2.1291 -2.7562
H 2.8914 0.3188 -2.1478
N 0.0892 0.3481 2.7836
H -0.3079 -3.5992 3.4573
H -2.5634 -0.0218 2.5463
C -0.8043 1.1201 2.0552
C 0.7811 -3.2782 0.4964
H -4.1150 1.4264 1.3438
N 0.9436 -2.1152 1.3617
C -1.2388 3.0635 0.6809
C -2.1776 0.8433 2.0284
H 1.3113 0.5903 -4.3244
H 0.8787 -4.8768 1.9465
C -0.2533 -1.0039 3.1899
H -0.1529 2.8515 -3.5677
H -0.8611 3.9333 0.1574
C -0.3325 2.2541 1.3581
S 2.2011 1.4005 0.4850

## O=C(Cc1ccco1)OCc1ccc(F)cc1, C13H11FO3

Rotational constants (GHz): 1.074, 0.193, 0.179

28
O=C(Cc1ccco1)OCc1ccc(F)cc1
C -2.1546 -1.0697 -3.4357
C 0.9997 -0.2073 2.9249
H 1.1395 -0.5833 -4.0883
C 1.8007 -1.2852 3.1089
C -1.2411 0.6341 -1.9770
H -3.2850 -0.0212 -1.9523
H 0.8421 1.0601 -2.2313
C -0.1803 0.7331 0.9311
H 3.3114 1.2749 4.5209
O 1.5587 0.8977 3.4890
H -0.7461 -0.9851 2.0259
C -0.9038 -1.2000 -4.0126
H -0.6679 2.3897 -0.8827
C 2.7418 0.5063 4.0335
C 0.1823 -0.4463 -3.6083
C -0.2986 -0.0154 2.2417
H -1.0044 0.5230 2.8750
H 3.7935 -1.3887 4.1619
O 0.8444 1.0675 0.4011
C 2.9435 -0.8173 3.8351
F -0.7410 -2.0908 -5.0041
C -2.3139 -0.1424 -2.4140
O -1.4059 0.9679 0.4295
C -1.4326 1.6173 -0.8615
H -2.4185 2.0712 -0.9068
C 0.0049 0.4727 -2.5804
H -2.9744 -1.6770 -3.7888
H 1.6058 -2.2855 2.7651